Computed electron affinities of radicals (gas phase, 298.15 K, ±3 kJ/mol)

radical,anion,electron affinity (kJ/mol)
C(=CC12CCCCCC1CCCOC2)n1nnc2c1CC[N]C2,C(=CC12CCCCCC1CCCOC2)n1nnc2c1CC[N-]C2,141.6